Molecules relaxed and distorted, computed positions (bohr). Atoms in the order of the SMILES, hydrogens last

# CS(=O)(=O)c1ccnc([C@@H]2CO2)n1

Relaxed:
| atom | x (bohr) | y (bohr) | z (bohr) |
| --- | --- | --- | --- |
| C1 | -3.538 | 0.220 | 4.093 |
| S2 | -0.785 | 2.086 | 4.063 |
| O3 | 0.554 | 1.750 | 6.391 |
| O4 | -1.426 | 4.564 | 3.198 |
| C5 | 1.077 | 0.611 | 1.657 |
| C6 | 3.611 | 0.111 | 2.081 |
| C7 | 4.900 | -0.917 | 0.041 |
| N8 | 3.771 | -1.447 | -2.151 |
| C9 | 1.310 | -0.917 | -2.308 |
| C10 | 0.046 | -1.539 | -4.733 |
| C11 | -2.124 | -0.051 | -5.597 |
| O12 | -2.464 | -2.500 | -4.534 |
| N13 | -0.104 | 0.126 | -0.495 |
| H14 | -4.363 | 0.238 | 2.216 |
| H15 | -4.788 | 1.109 | 5.462 |
| H16 | -3.048 | -1.683 | 4.687 |
| H17 | 4.486 | 0.505 | 3.877 |
| H18 | 6.894 | -1.352 | 0.162 |
| H19 | 1.246 | -2.482 | -6.092 |
| H20 | -2.486 | 0.082 | -7.605 |
| H21 | -2.768 | 1.489 | -4.416 |

0.1605 hartree higher:
| atom | x (bohr) | y (bohr) | z (bohr) |
| --- | --- | --- | --- |
| C1 | -3.539 | 0.335 | 3.930 |
| S2 | -1.007 | 2.373 | 3.982 |
| O3 | 0.410 | 1.695 | 6.200 |
| O4 | -1.309 | 4.683 | 3.355 |
| C5 | 1.063 | 0.566 | 1.728 |
| C6 | 3.605 | -0.182 | 2.104 |
| C7 | 5.058 | -1.172 | 0.173 |
| N8 | 3.719 | -1.387 | -1.859 |
| C9 | 1.466 | -0.992 | -2.204 |
| C10 | 0.104 | -1.641 | -4.783 |
| C11 | -2.259 | -0.186 | -5.578 |
| O12 | -2.379 | -2.619 | -4.503 |
| N13 | -0.069 | 0.081 | -0.644 |
| H14 | -4.315 | 0.301 | 1.795 |
| H15 | -4.790 | 0.939 | 5.586 |
| H16 | -3.086 | -1.527 | 4.661 |
| H17 | 4.368 | 0.479 | 3.646 |
| H18 | 6.899 | -1.520 | 0.266 |
| H19 | 1.354 | -2.445 | -6.086 |
| H20 | -2.520 | 0.139 | -7.603 |
| H21 | -2.722 | 1.882 | -4.439 |

# O=C(/C=C\O)OCF

Relaxed:
| atom | x (bohr) | y (bohr) | z (bohr) |
| --- | --- | --- | --- |
| O1 | 1.899 | 0.210 | 1.332 |
| C2 | 0.019 | 0.157 | 0.001 |
| C3 | -1.997 | -1.672 | 0.217 |
| C4 | -1.855 | -3.484 | 2.010 |
| O5 | 0.014 | -3.758 | 3.654 |
| O6 | -0.397 | 1.873 | -1.857 |
| C7 | 1.542 | 3.626 | -2.267 |
| F8 | 3.293 | 2.598 | -3.856 |
| H9 | -3.583 | -1.585 | -1.051 |
| H10 | -3.323 | -4.887 | 2.223 |
| H11 | 1.241 | -2.418 | 3.296 |
| H12 | 2.475 | 4.110 | -0.507 |
| H13 | 0.675 | 5.233 | -3.198 |

0.0227 hartree higher:
| atom | x (bohr) | y (bohr) | z (bohr) |
| --- | --- | --- | --- |
| O1 | 1.938 | 0.211 | 1.256 |
| C2 | 0.055 | 0.162 | 0.043 |
| C3 | -2.084 | -1.672 | 0.288 |
| C4 | -1.802 | -3.430 | 2.023 |
| O5 | 0.120 | -3.723 | 3.614 |
| O6 | -0.439 | 1.816 | -1.837 |
| C7 | 1.624 | 3.543 | -2.213 |
| F8 | 3.376 | 2.447 | -3.841 |
| H9 | -3.718 | -1.559 | -0.980 |
| H10 | -3.413 | -4.842 | 2.266 |
| H11 | 1.138 | -2.441 | 3.185 |
| H12 | 2.539 | 4.083 | -0.507 |
| H13 | 0.709 | 5.314 | -3.135 |